Distorted molecules: calculated positions (Å) and forces (eV/Å, ±0.009); atoms in the order of the SMILES, hydrogens last

F[C@@H](CCl)Cc1ccc(Cl)cc1:

Energy above the relaxed shape: 0.41 eV

atom x y z Fx Fy Fz
F1 -0.91 -1.27 -2.17 -0.08 0.17 -0.02
C2 0.38 -1.43 -1.69 -0.13 -2.27 0.83
C3 1.17 -0.28 -2.18 -0.06 1.38 1.62
Cl4 2.90 -0.47 -1.76 -0.22 0.05 0.01
C5 0.31 -1.66 -0.13 0.29 4.13 -1.72
C6 -0.17 -0.39 0.58 0.70 -0.97 -0.79
C7 -1.50 0.00 0.57 -1.07 -1.29 0.26
C8 -1.97 1.11 1.25 1.53 0.60 -0.21
C9 -1.03 1.97 1.84 -0.04 -0.94 -0.41
Cl10 -1.56 3.41 2.63 0.18 -0.12 -0.03
C11 0.32 1.61 1.78 0.43 1.49 0.93
C12 0.76 0.45 1.15 -0.83 0.70 0.31
H13 0.77 -2.38 -2.13 -0.20 0.60 0.17
H14 1.10 -0.19 -3.23 -0.07 0.06 -1.16
H15 0.77 0.65 -1.70 0.57 -0.66 -0.44
H16 -0.32 -2.44 0.05 -1.80 -2.33 0.41
H17 1.29 -1.89 0.18 1.28 -0.43 0.52
H18 -2.25 -0.69 0.15 0.43 0.46 -0.01
H19 -2.98 1.36 1.22 -1.21 0.26 0.15
H20 1.04 2.29 2.26 -0.39 -0.50 -0.39
H21 1.81 0.27 1.12 0.67 -0.36 -0.01

O=C/C=C\[C@@H](C=O)[N+](=O)[O-]:

Energy above the relaxed shape: 5.28 eV

atom x y z Fx Fy Fz
O1 0.16 1.00 2.16 -2.10 -6.26 0.61
C2 -0.31 -0.29 2.37 1.60 7.85 -4.10
C3 -0.83 -1.12 1.12 1.91 2.64 7.85
C4 -0.63 -0.79 -0.08 0.14 -0.01 -2.11
C5 -0.11 0.45 -0.47 5.12 -6.20 -8.52
C6 1.62 0.54 -0.55 -8.08 7.66 -7.01
O7 2.08 -0.24 0.06 7.02 -7.62 6.09
N8 -0.51 0.63 -2.15 -3.36 -6.06 0.51
O9 -1.02 -0.54 -2.66 2.38 3.88 1.46
O10 -0.66 1.64 -2.73 0.93 1.66 0.02
H11 -0.26 -0.43 3.43 -0.43 -1.49 0.50
H12 -1.09 -1.97 1.59 -1.40 -3.76 0.13
H13 -0.77 -1.55 -0.78 -0.36 -0.57 -1.40
H14 -0.32 1.26 -0.13 -3.34 9.69 4.35
H15 1.97 1.37 -1.34 -0.03 -1.41 1.62

C=C[C@@H](Br)S/C=C/[S@@](C)=O:

Energy above the relaxed shape: 8.03 eV

atom x y z Fx Fy Fz
C1 -0.94 1.77 -2.33 0.70 2.38 11.57
C2 -1.67 1.52 -1.14 -1.20 0.36 -5.78
C3 -1.45 2.11 0.06 -3.32 -0.45 5.24
Br4 -3.05 3.40 0.78 1.19 -1.04 -0.86
S5 -1.39 0.82 1.42 1.79 0.44 -1.68
C6 0.17 0.28 0.62 1.09 -3.50 31.10
C7 1.05 -0.57 1.43 -4.61 0.84 1.67
S8 2.30 -1.44 0.66 1.51 1.10 1.74
C9 1.70 -3.02 0.73 -1.60 -2.38 -5.60
O10 2.11 -1.04 -0.70 0.43 0.91 -3.94
H11 -1.41 1.35 -2.99 -3.32 -3.76 -8.25
H12 -0.12 2.36 -2.05 1.56 0.62 -1.31
H13 -2.69 1.16 -1.13 0.05 -1.01 -0.76
H14 -0.67 2.69 0.21 3.66 2.95 0.53
H15 0.16 0.26 -0.16 0.52 0.11 -26.72
H16 0.75 -1.04 2.57 0.82 2.09 -3.10
H17 2.53 -3.70 0.19 -1.86 1.55 0.72
H18 0.58 -3.03 -0.01 3.42 -0.18 2.60
H19 1.69 -3.41 1.67 -0.82 -1.02 2.84